# Bonds broken and formed (computed, isolated molecules, 298.15 K, bond dissociation enthalpies in kJ/mol, from a machine-learned potential, ±2 kJ/mol)

NCc1cc(F)no1 + O -> OCc1cc(F)no1 + N: ΔH 21.1 kJ/mol
  broken: C-N in NCc1cc(F)no1 305.7, O-H in O 496.4
  formed: C-O in OCc1cc(F)no1 332.4, N-H in N 448.6

CONc1ccncn1 + Cl -> CONc1cc(Cl)ncn1 + [H][H]: ΔH 55.7 kJ/mol
  broken: C-H in CONc1ccncn1 449.0, Cl-H in Cl 431.1
  formed: C-Cl in CONc1cc(Cl)ncn1 389.0, H-H in [H][H] 435.4